Bond dissociation enthalpy by substituent (computed, gas phase, 298.15 K, ±2 kJ/mol)

substituent	molecule	product	bond dissociation enthalpy (kJ/mol)
dihydroxyboryl	OB(O)COC(=S)CBr	[O]CB(O)O + S=[C]CBr	395.1
carbamoyl	NC(=O)COC(=S)CBr	NC(=O)C[O] + S=[C]CBr	395.5
4-cyanophenyl	N#Cc1ccc(COC(=S)CBr)cc1	N#Cc1ccc(C[O])cc1 + S=[C]CBr	401.3
4-nitrophenyl	O=[N+]([O-])c1ccc(COC(=S)CBr)cc1	[O]Cc1ccc([N+](=O)[O-])cc1 + S=[C]CBr	401.6
hydroxymethyl	OCCOC(=S)CBr	[O]CCO + S=[C]CBr	402.5
H	COC(=S)CBr	C[O] + S=[C]CBr	402.5
methyl	CCOC(=S)CBr	CC[O] + S=[C]CBr	403.9

substituent	molecule	product	bond dissociation enthalpy (kJ/mol)
chloro	O=C(NCCl)c1ccccc1	O=[C]c1ccccc1 + [NH]CCl	398.7
bromo	O=C(NCBr)c1ccccc1	O=[C]c1ccccc1 + [NH]CBr	400.6
cyano	N#CCNC(=O)c1ccccc1	N#CC[NH] + O=[C]c1ccccc1	401.1
ethynyl	C#CCNC(=O)c1ccccc1	C#CC[NH] + O=[C]c1ccccc1	402.2
mercapto	O=C(NCS)c1ccccc1	O=[C]c1ccccc1 + [NH]CS	402.8
vinyl	C=CCNC(=O)c1ccccc1	C=CC[NH] + O=[C]c1ccccc1	403.2
methylthio	CSCNC(=O)c1ccccc1	CSC[NH] + O=[C]c1ccccc1	403.4
amino	NCNC(=O)c1ccccc1	[NH]CN + O=[C]c1ccccc1	403.5
methoxy	COCNC(=O)c1ccccc1	COC[NH] + O=[C]c1ccccc1	404.0
dimethylamino	CN(C)CNC(=O)c1ccccc1	CN(C)C[NH] + O=[C]c1ccccc1	404.3
hydroxy	O=C(NCO)c1ccccc1	O=[C]c1ccccc1 + [NH]CO	408.0
benzyl	O=C(NCCc1ccccc1)c1ccccc1	O=[C]c1ccccc1 + [NH]CCc1ccccc1	409.3

substituent	molecule	product	bond dissociation enthalpy (kJ/mol)
chloro	SC1CCN(Cl)C1	S[C]1CCN(Cl)C1 + [H]	384.9
amino	NN1CCC(S)C1	NN1CC[C](S)C1 + [H]	384.9
isopropyl	CC(C)N1CCC(S)C1	CC(C)N1CC[C](S)C1 + [H]	385.7
fluoro	FN1CCC(S)C1	FN1CC[C](S)C1 + [H]	385.8
ethyl	CCN1CCC(S)C1	CCN1CC[C](S)C1 + [H]	386.1
tert-butyl	CC(C)(C)N1CCC(S)C1	CC(C)(C)N1CC[C](S)C1 + [H]	386.5
dimethylamino	CN(C)N1CCC(S)C1	CN(C)N1CC[C](S)C1 + [H]	387.0
cyclopropyl	SC1CCN(C2CC2)C1	S[C]1CCN(C2CC2)C1 + [H]	387.3
vinyl	C=CN1CCC(S)C1	C=CN1CC[C](S)C1 + [H]	387.6
phenyl	SC1CCN(c2ccccc2)C1	S[C]1CCN(c2ccccc2)C1 + [H]	389.0
acetamido	CC(=O)NN1CCC(S)C1	CC(=O)NN1CC[C](S)C1 + [H]	389.0
methoxycarbonyl	COC(=O)N1CCC(S)C1	COC(=O)N1CC[C](S)C1 + [H]	391.0